Geometry, calculated (gas phase, Å, at the energy minimum)

35
C10H14F7O2PS
H -1.33 -2.59 -2.62
F 3.36 -1.14 3.25
H -1.21 -0.87 -3.03
H -2.79 -0.50 0.14
H -1.10 2.03 0.43
H 1.40 -1.00 -2.65
H -1.04 -0.66 1.83
C 2.75 -1.62 2.16
C -2.61 0.56 -0.05
F -1.66 2.70 -1.93
C 1.30 -1.73 -1.84
P -0.21 -1.45 -0.85
F 2.59 -2.92 2.30
O -0.17 1.03 -1.88
F 3.59 -1.41 1.14
C -0.11 0.42 -0.57
H -2.77 0.76 -1.11
H -2.44 -1.45 -1.88
C 1.53 0.36 1.75
C 0.31 0.90 2.46
C -1.42 -1.58 -2.23
F -0.05 2.59 -3.35
F -2.02 0.92 2.59
S 1.60 0.83 0.02
H 0.32 0.56 3.50
H -3.33 1.13 0.52
C -0.38 2.35 -2.09
H 0.34 1.99 2.44
H 2.44 0.80 2.18
O 1.55 -1.06 1.97
H 1.20 -2.73 -2.28
C -1.19 0.94 0.39
H 2.19 -1.72 -1.22
C -0.97 0.43 1.81
F 0.34 3.15 -1.31
SMILES: C[C@H]1[C@H](F)C[C@@H](OC(F)(F)F)S[C@@]1(OC(F)(F)F)P(C)C

40
C12H18FN5O3S
F -0.53 1.58 -3.60
H -2.55 -1.86 1.12
C 0.45 -1.37 0.09
C -2.52 0.24 0.62
O -0.68 -3.14 1.30
C -0.04 -1.88 1.46
C 3.92 -0.05 0.64
H 1.48 0.50 0.28
C -1.58 1.40 -1.45
H -3.36 -0.01 -0.04
H -2.08 3.37 -2.14
H 1.01 -0.53 -2.29
C 2.82 -1.04 0.48
C -0.05 -0.29 -2.17
N 1.61 -0.51 0.25
H 0.82 -2.25 -0.44
H -0.35 0.84 1.44
O -0.37 1.31 0.59
N 3.76 1.25 0.58
S 5.52 -0.49 0.93
N -0.93 -0.96 2.13
N 4.94 1.89 0.77
C -2.31 -0.92 1.60
H -2.98 -0.81 2.44
H 0.84 -1.99 2.09
N 5.95 1.13 0.97
H -0.59 -0.79 -2.98
H -1.39 -1.47 -0.94
H -2.79 1.15 1.16
C -0.61 -0.71 -0.80
H -2.88 2.93 -0.63
H 0.49 1.81 -1.89
C -0.33 1.20 -2.28
H -0.95 -1.21 3.10
H -1.17 3.35 -0.63
O 3.05 -2.24 0.57
C -1.95 2.85 -1.20
H -0.01 -3.78 1.05
H -2.39 0.90 -1.99
C -1.29 0.56 -0.21
SMILES: C[C@H]1[C@H](F)C[C@H]2[C@@H](NC(=O)c3nnns3)[C@H](O)NCC[C@]12O

40
C12H18FN5O3S
C 0.65 0.92 1.06
C -1.09 -1.94 2.78
N -2.56 -3.46 2.20
F -1.12 2.93 -2.43
H -2.78 1.93 -1.89
H -1.90 1.31 0.33
N -2.38 -3.82 3.42
O 2.70 0.74 2.36
H 2.83 -1.77 -1.16
H 0.80 2.12 -2.73
C 2.16 0.61 1.08
N -0.18 -0.21 1.45
H -0.97 0.58 -3.29
N 2.42 -0.72 0.57
O 1.22 1.29 -2.49
C 0.35 0.61 -1.59
H 2.98 -0.02 -1.37
C 0.97 -0.78 -1.45
C -0.17 -0.77 2.66
N -1.84 -2.39 1.80
H 0.50 1.71 1.80
C -1.27 1.97 -0.28
H 2.09 0.33 2.99
H 3.35 -0.97 0.90
H 0.99 -1.19 -2.46
C -1.95 -0.62 -1.82
C -1.08 0.57 -2.21
H 2.65 1.38 0.47
H 0.35 -1.44 -0.85
H -1.38 2.98 0.11
S -1.27 -2.84 4.19
C 0.19 1.48 -0.29
H -0.70 -0.71 0.74
O 0.49 -0.41 3.62
H -2.94 -0.52 -2.26
H -2.09 -0.72 -0.74
H -1.52 -1.56 -2.18
H 0.83 2.35 -0.46
C -1.70 1.86 -1.72
C 2.39 -0.81 -0.89
SMILES: C[C@H]1[C@H](F)C[C@H]2[C@@H](NC(=O)c3nnns3)[C@@H](O)NCC[C@@]12O

25
C8H14FNO
H -0.02 1.13 -1.78
H -0.36 -0.59 1.63
H -2.75 -0.28 1.66
C 1.05 0.81 0.83
C -0.67 -0.51 -0.50
H -1.74 1.11 -1.44
H 2.54 -1.69 -1.06
H 3.10 0.25 0.44
N -2.61 0.70 1.54
C -0.88 0.48 -1.64
C 2.12 -0.22 0.48
H 1.85 -0.19 -1.66
H -1.60 -1.08 -0.37
C 0.43 -1.52 -0.79
H 2.17 -0.97 1.28
H 1.26 1.26 1.80
F 0.16 -2.17 -1.99
H 0.41 -2.30 -0.02
C -0.33 0.18 0.85
O -1.20 2.41 1.11
H -3.35 1.34 1.77
H 1.07 1.63 0.11
H -1.05 -0.06 -2.57
C 1.81 -0.91 -0.84
C -1.40 1.21 1.18
SMILES: C[C@H]1[C@@H](F)CCC[C@H]1C(N)=O

22
C7H9FN2O3
O -0.46 0.69 1.56
C 1.29 0.16 -0.62
H 2.20 0.20 1.30
C 0.16 -0.79 -0.28
C 0.59 1.62 1.25
C -0.93 0.02 0.44
F 2.34 -0.58 -1.14
O -3.04 -1.01 0.42
H -1.15 -2.24 -1.22
H 0.19 2.41 0.60
C -1.62 0.94 -0.48
H 0.45 -2.10 -1.95
H 0.98 0.85 -1.41
C -0.36 -1.54 -1.50
H 2.53 1.64 0.33
H -0.76 -0.85 -2.24
C 1.76 0.91 0.60
N -1.96 -0.97 0.98
H 0.53 -1.49 0.48
O -1.58 -1.68 1.89
H 0.86 2.05 2.21
N -2.02 1.75 -1.22
SMILES: C[C@H]1[C@H](F)CCO[C@]1(C#N)[N+](=O)[O-]

22
C7H9FN2O3
H -0.60 0.31 1.76
H -2.42 -0.51 0.14
H 1.52 1.53 2.13
H -2.62 1.16 -0.37
H -0.28 1.30 -1.08
C -0.22 1.00 1.00
F -0.87 2.21 1.19
C 0.22 -0.89 -2.26
N 0.17 -0.94 -3.41
H -2.30 -0.09 -1.58
C -2.07 0.25 -0.57
O -0.19 -2.06 1.05
O -0.94 -2.74 -0.87
C -0.58 0.51 -0.40
C 0.29 -0.70 -0.80
C 1.27 1.20 1.12
C 1.97 -0.11 0.83
O 1.62 -0.62 -0.47
N -0.34 -1.97 -0.16
H 1.75 -0.86 1.58
H 1.58 1.97 0.42
H 3.05 0.03 0.76
SMILES: C[C@H]1[C@H](F)CCO[C@@]1(C#N)[N+](=O)[O-]